## Reaction energies (computed, isolated molecules, 298.15 K, ±0.02 eV)

reaction: type; heat of reaction (eV)
- CCCC(N)CSC + chlorine, ClCl = CSCC(N)CCCCl + hydrogen chloride, Cl: chlorination of a saturated carbon; -1.234
- CCCC(N)CSC + methane, C = propane, CCC + CSCC(C)N: exchange of groups with methane; 0.091
- CCCC(N)CSC + chlorine, ClCl = CCCC(N)CSCCl + hydrogen chloride, Cl: chlorination of a saturated carbon; -1.202
- CCCC(N)CSC + methane, C = ethane, CC + CCC(N)CSC: exchange of groups with methane; 0.096
- CCCC(N)CSC + hydrogen peroxide, OO = CCCC(N)CS(C)=O + water, O: oxidation of the sulfur atom with hydrogen peroxide; -2.263
- CN(C)CC(N)CBr + ammonia, N = CN(C)CC(N)CN + hydrogen bromide, Br: exchange of bromine for amino; 0.254
- CN(C)CC(N)CBr + methane, C = bromomethane, CBr + CC(N)CN(C)C: exchange of groups with methane; 0.202
- CN(C)CC(N)CBr + methane, C = CCN(C)C + NCCBr: exchange of groups with methane; 0.298
- CN(C)CC(N)CBr = C=C(N)CN(C)C + hydrogen bromide, Br: loss of hydrogen bromide; 0.430
- CN(C)CC(N)CBr + chlorine, ClCl = CN(CCl)CC(N)CBr + hydrogen chloride, Cl: chlorination of a saturated carbon; -1.443
- CN(C)CC(N)CBr + chlorine, ClCl = CN(C)C(Cl)C(N)CBr + hydrogen chloride, Cl: chlorination of a saturated carbon; -1.544
- CN(C)CC(N)CBr + hydrogen chloride, Cl = CN(C)CC(N)CCl + hydrogen bromide, Br: exchange of bromine for chlorine; 0.097